# Isomers of C10H21NO2, calculated (isolated molecules, 298.15 K, from a machine-learned potential, ±0.2 kcal/mol)

isomer	relative enthalpy (kcal/mol)
CN[C@@H]1CCCC[C@H]1OCCCO	0.0
CN[C@@H]1CCCC[C@@H]1OCCCO	2.9